Calculated positions (bohr) and forces (hartree/bohr, ±0.00018), a distorted molecule. Atoms in the order of the SMILES, hydrogens last

**C=C(C)C[C@@](O)([SiH3])OC**

Energy above the relaxed shape: 0.0123 hartree

Positions:
C1 2.763 4.333 -0.503
C2 1.124 2.718 -1.655
C3 1.530 1.812 -4.219
C4 -1.212 1.847 -0.233
C5 -0.673 -0.640 1.168
O6 1.348 -0.269 2.846
Si7 -3.562 -1.437 3.306
O8 -0.163 -2.386 -0.620
C9 0.378 -4.890 0.320
H10 2.380 5.078 1.399
H11 4.407 5.053 -1.498
H12 3.326 2.591 -4.927
H13 1.592 -0.240 -4.290
H14 -0.013 2.381 -5.458
H15 -1.726 3.340 1.023
H16 -2.696 1.511 -1.663
H17 2.574 0.662 2.096
H18 -3.010 -3.388 5.126
H19 -4.353 0.860 4.611
H20 -5.632 -2.331 1.663
H21 1.752 -4.789 1.834
H22 1.052 -6.037 -1.265
H23 -1.382 -5.725 1.084

Forces:
C1 -0.0153 -0.0063 -0.0030
C2 0.0067 0.0233 0.0363
C3 0.0142 -0.0035 -0.0226
C4 0.0096 -0.0088 -0.0294
C5 -0.0225 0.0281 0.0314
O6 -0.0441 -0.0421 0.0426
Si7 0.0045 0.0045 -0.0145
O8 0.0151 -0.0403 -0.0277
C9 -0.0159 0.0078 -0.0009
H10 0.0023 -0.0043 -0.0105
H11 -0.0011 -0.0027 0.0025
H12 -0.0082 -0.0048 -0.0025
H13 0.0012 -0.0013 0.0006
H14 -0.0001 0.0022 -0.0013
H15 -0.0085 0.0044 0.0120
H16 0.0014 0.0020 0.0102
H17 0.0488 0.0382 -0.0342
H18 0.0035 -0.0086 0.0089
H19 -0.0011 0.0049 0.0026
H20 -0.0007 0.0004 -0.0008
H21 0.0043 -0.0010 -0.0002
H22 -0.0015 0.0062 0.0047
H23 0.0074 0.0014 -0.0044